Bond lengths and angles (computed, isolated molecules, atoms numbered as in the SMILES, hydrogens last)

CC(=O)Nc1nccc(S(C)(=O)=O)n1

bond: length (Å)
C1-C2: 1.499
C2=O3: 1.211
C2-N4: 1.395
N4-C5: 1.375
C5:N6: 1.345
N6:C7: 1.325
C7:C8: 1.395
C8:C9: 1.378
C9-S10: 1.790
S10-C11: 1.761
S10=O12: 1.430
S10=O13: 1.432
C9:N14: 1.330
N14:C5: 1.330

angle: value (degrees)
C1-C2-O3: 122.9
C1-C2-N4: 119.7
O3-C2-N4: 117.5
C2-N4-C5: 132.9
N4-C5-N6: 113.6
N4-C5-N14: 120.3
N6-C5-N14: 126.2
C5-N6-C7: 116.4
N6-C7-C8: 122.9
C7-C8-C9: 114.7
C8-C9-S10: 119.8
C8-C9-N14: 124.6
S10-C9-N14: 115.5
C9-S10-C11: 103.1

N#C[C@]1(CO)C[C@H](N)C[C@@H]1O

bond: length (Å)
N1#C2: 1.158
C2-C3: 1.464
C3-C4: 1.537
C4-O5: 1.409
C3-C6: 1.543
C6-C7: 1.548
C7-N8: 1.459
C7-C9: 1.545
C9-C10: 1.516
C10-O11: 1.420
C10-C3: 1.547

angle: value (degrees)
N1-C2-C3: 176.5
C2-C3-C4: 107.6
C2-C3-C6: 113.1
C2-C3-C10: 110.0
C4-C3-C6: 111.0
C4-C3-C10: 111.6
C6-C3-C10: 103.6
C3-C4-O5: 113.2
C3-C6-C7: 106.6
C6-C7-N8: 109.1
C6-C7-C9: 104.9
N8-C7-C9: 115.5
C7-C9-C10: 105.1
C9-C10-O11: 106.8

N#C[C@]1(CO)C[C@@H](N)C[C@H]1O

bond: length (Å)
N1#C2: 1.157
C2-C3: 1.465
C3-C4: 1.535
C4-O5: 1.403
C3-C6: 1.557
C6-C7: 1.531
C7-N8: 1.473
C7-C9: 1.526
C9-C10: 1.526
C10-O11: 1.415
C10-C3: 1.568

angle: value (degrees)
N1-C2-C3: 177.6
C2-C3-C4: 109.9
C2-C3-C6: 109.8
C2-C3-C10: 108.4
C4-C3-C6: 111.5
C4-C3-C10: 111.8
C6-C3-C10: 105.2
C3-C4-O5: 112.8
C3-C6-C7: 106.2
C6-C7-N8: 109.5
C6-C7-C9: 102.9
N8-C7-C9: 108.6
C7-C9-C10: 103.6
C9-C10-O11: 112.3

c1ccc(SC2(CNC3CCNCC3)CCCCC2)cc1

bond: length (Å)
C1:C2: 1.391
C2:C3: 1.391
C3:C4: 1.397
C4-S5: 1.772
S5-C6: 1.848
C6-C7: 1.529
C7-N8: 1.449
N8-C9: 1.456
C9-C10: 1.522
C10-C11: 1.527
C11-N12: 1.459
N12-C13: 1.458
C13-C14: 1.528
C6-C15: 1.543
C15-C16: 1.525
C16-C17: 1.535
C17-C18: 1.537
C18-C19: 1.522
C4:C20: 1.396
C20:C21: 1.390
C21:C1: 1.391
C19-C6: 1.535
C14-C9: 1.531

angle: value (degrees)
C2-C1-C21: 119.8
C1-C2-C3: 120.1
C2-C3-C4: 120.3
C3-C4-S5: 119.6
C3-C4-C20: 119.2
S5-C4-C20: 121.1
C4-S5-C6: 103.4
S5-C6-C7: 110.8
S5-C6-C15: 103.9
S5-C6-C19: 110.8
C7-C6-C15: 111.5
C7-C6-C19: 109.0
C15-C6-C19: 110.8
C6-C7-N8: 113.0